A distorted molecule, calculated positions (nm), displacements from the relaxed shape (nm), forces (kJ/mol/nm, ±9) and work on the way back, half of force times distance (kJ/mol). Atoms in the order of the SMILES, hydrogens last

# FCC(Br)Br

atom x y z dx dy dz Fx Fy Fz work
F1 -0.0244 0.1376 -0.1029 -0.0027 -0.0099 0.0041 1279 4856 -1990 29.8
C2 -0.0549 0.0238 -0.0562 0.0000 0.0000 0.0000 -1095 -3704 1496 0.0
C3 0.0545 -0.0227 0.0370 0.0000 0.0000 0.0000 -44 -422 226 0.0
Br4 0.0719 0.0950 0.1884 0.0000 0.0000 0.0000 -1 11 -15 0.0
Br5 0.0123 -0.2029 0.0918 0.0000 0.0000 0.0000 45 -13 34 0.0
H6 -0.0636 -0.0462 -0.1392 0.0000 0.0000 0.0000 -82 -394 96 0.0
H7 -0.1496 0.0316 -0.0032 0.0000 0.0000 0.0000 -128 -344 170 0.0
H8 0.1511 -0.0258 -0.0117 0.0000 0.0000 0.0000 28 12 -18 0.0

Sum of the work: 29.8 kJ/mol. Energy above the relaxed shape: 26.7 kJ/mol